Calculated vibrations of CC(=O)CC[C@@](N)(O)CO, C6H13NO3 (gas phase, harmonic)

Harmonic vibrations (cm^-1): 22, 56, 92, 109, 165, 183, 232, 266, 273, 326, 378, 420, 447, 467, 475, 493, 596, 609, 655, 771, 793, 859, 913, 924, 962, 978, 1028, 1049, 1086, 1098, 1114, 1155, 1196, 1218, 1232, 1313, 1338, 1354, 1375, 1394, 1410, 1429, 1451, 1458, 1475, 1476, 1487, 1507, 1647, 1769, 3021, 3036, 3046, 3053, 3076, 3103, 3116, 3117, 3165, 3498, 3585, 3733, 3767
Zero-point energy: 519.4 kJ/mol
Entropy at 298.15 K (vibrations below 60 cm^-1 counted as 60): 442.3 J/(mol K)
Rotational constants (GHz): 2.971, 0.677, 0.644